Distorted molecules, calculated positions (Å), relaxed positions (Å), forces (eV/Å, ±0.009) and work on the way back, half of force times distance (eV). Atoms in the order of the SMILES, hydrogens last

## CP(C)C1=CC1

atom  x (Å)   y (Å)   z (Å)   x0 (Å)  y0 (Å)  z0 (Å)  Fx (eV/Å)  Fy (eV/Å)  Fz (eV/Å)  work (eV)
C1    -1.717  0.547   1.025   -1.707  0.554   1.001   -0.032     -0.334     -0.457     0.004
P2    -0.891  0.481   -0.628  -0.870  0.474   -0.630  0.554      -0.125     0.444      0.006
C3    -0.945  -1.317  -0.956  -0.973  -1.330  -0.965  -0.858     -0.459     -0.035     0.015
C4    0.819   0.528   -0.077  0.826   0.562   -0.100  0.971      0.551      0.329      0.009
C5    1.810   0.921   0.705   1.766   0.966   0.703   -1.345     -0.242     -0.643     0.025
C6    2.261   0.324   -0.585  2.255   0.337   -0.563  -0.653     0.830      0.413      0.012
H7    -1.542  1.550   1.400   -1.577  1.549   1.424   -0.137     0.024      0.277      0.006
H8    -2.790  0.369   0.892   -2.774  0.384   0.861   0.192      0.195      0.056      0.002
H9    -1.321  -0.214  1.705   -1.310  -0.185  1.696   0.031      0.226      -0.050     0.004
H10   -0.345  -1.562  -1.833  -0.337  -1.572  -1.815  0.156      0.004      0.202      0.002
H11   -0.651  -1.908  -0.073  -0.662  -1.922  -0.105  0.007      0.198      -0.463     0.006
H12   -1.988  -1.574  -1.223  -2.000  -1.582  -1.225  0.418      0.047      0.192      -0.003
H13   2.079   1.439   1.599   2.049   1.468   1.608   0.179      0.091      0.199      0.000
H14   2.654   -0.658  -0.533  2.654   -0.671  -0.542  0.443      -0.842     -0.320     0.007
H15   2.647   0.992   -1.345  2.660   0.966   -1.349  0.074      -0.164     -0.142     0.003

Sum of the work: 0.097 eV. Energy above the relaxed shape: 0.097 eV

## CC#C[C@@H]1C(=O)OC[C@@H]1C

atom  x (Å)   y (Å)   z (Å)   x0 (Å)  y0 (Å)  z0 (Å)  Fx (eV/Å)  Fy (eV/Å)  Fz (eV/Å)  work (eV)
C1    -2.279  2.134   1.648   -2.236  1.958   1.690   -1.668     -26.701    12.879     2.584
C2    -1.088  1.313   1.263   -1.050  1.231   1.247   5.073      -3.008     -1.569     0.232
C3    -0.022  0.643   0.975   -0.061  0.638   0.894   -6.509     3.267      1.350      0.064
C4    1.075   -0.148  0.476   1.136   -0.064  0.434   4.188      2.722      3.932      0.159
C5    1.953   0.874   -0.295  1.979   0.896   -0.415  3.715      4.791      -1.660     0.201
O6    2.773   1.846   -0.083  2.750   1.724   -0.038  -3.840     -4.740     0.452      0.343
O7    1.705   0.659   -1.639  1.725   0.667   -1.725  0.239      0.101      0.518      -0.019
C8    0.808   -0.399  -1.790  0.758   -0.386  -1.865  -2.643     -0.365     -4.696     0.240
C9    0.896   -1.150  -0.537  0.839   -1.186  -0.572  -4.562     -2.992     1.045      0.166
C10   -0.409  -2.047  -0.203  -0.380  -2.041  -0.299  0.290      2.897      -8.302     0.411
H11   -2.212  2.841   1.304   -2.283  2.936   1.217   0.951      23.148     -11.292    1.557
H12   -2.166  2.143   2.791   -2.216  2.100   2.769   -0.562     0.536      -1.582     0.020
H13   -3.181  1.352   1.455   -3.141  1.411   1.434   1.661      2.653      0.130      0.110
H14   1.740   -0.419  1.413   1.728   -0.394  1.285   -1.278     0.003      -1.779     0.122
H15   -0.406  0.121   -2.185  -0.229  0.060   -1.993  3.518      -1.742     1.564      0.515
H16   1.127   -1.147  -2.681  1.020   -0.958  -2.751  -0.666     2.109      1.712      0.175
H17   1.650   -1.887  -0.572  1.732   -1.814  -0.621  1.384      -0.274     -0.008     0.047
H18   -0.249  -2.546  0.615   -0.268  -2.596  0.631   0.461      -2.725     4.567      0.100
H19   -0.388  -2.777  -1.168  -0.529  -2.762  -1.104  -0.625     1.336      2.401      0.131
H20   -1.311  -1.375  -0.255  -1.272  -1.423  -0.218  0.875      -1.016     0.339      0.048

Sum of the work: 7.206 eV. Energy above the relaxed shape: 6.461 eV